# Bonds broken and formed (calculated, gas phase, 298.15 K, bond dissociation enthalpies in kJ/mol, ±1.9 kJ/mol)

CC(=O)COCO + C → CCOCC(C)=O + O
Broken: C-O in CC(=O)COCO 413.1, C-H in C 438.0
Formed: C-C in CCOCC(C)=O 368.4, O-H in O 496.4
ΔH = 851.1 - 864.8 = -13.7 kJ/mol

CC(=O)COCS + [H][H] → CC(C)=O + OCS
Broken: C-O in CC(=O)COCS 328.4, H-H in [H][H] 435.4
Formed: C-H in CC(C)=O 403.2, O-H in OCS 441.8
ΔH = 763.8 - 845.0 = -81.2 kJ/mol

CC(=O)NCOCC#N + OO → CC(=O)NO + N#CCOCO
Broken: N-C in CC(=O)NCOCC#N 415.1, O-O in OO 209.5
Formed: N-O in CC(=O)NO 294.1, C-O in N#CCOCO 415.7
ΔH = 624.6 - 709.8 = -85.2 kJ/mol